Calculated bond strengths (gas phase, 298.15 K, some bonds left out, ±0.6 kcal/mol):

CC(C)c1cc(S(C)(=O)=O)cnc1Cl

bond	radicals formed	bond dissociation enthalpy (kcal/mol)
C-S	CC(C)c1cc([S](=O)=O)cnc1Cl + methyl radical ([CH3])	72.3
C-C	methyl radical ([CH3]) + C[CH]c1cc(S(C)(=O)=O)cnc1Cl	76.5
C-S	CC(C)c1c[c]cnc1Cl + C[S](=O)=O	83.1
C-H	C[C](C)c1cc(S(C)(=O)=O)cnc1Cl + hydrogen atom ([H])	90.6
C-Cl	CC(C)c1[c]ncc(S(C)(=O)=O)c1 + chlorine atom ([Cl])	92.0
C-H	[CH2]C(C)c1cc(S(C)(=O)=O)cnc1Cl + hydrogen atom ([H])	101.8
C-C	isopropyl radical (C[CH]C) + CS(=O)(=O)c1c[c]c(Cl)nc1	104.2
C-H	[CH2]S(=O)(=O)c1cnc(Cl)c(C(C)C)c1 + hydrogen atom ([H])	104.4
C-H	CC(C)c1cc(S(C)(=O)=O)[c]nc1Cl + hydrogen atom ([H])	109.6
C-H	CC(C)c1[c]c(S(C)(=O)=O)cnc1Cl + hydrogen atom ([H])	113.2

CC(C)c1cc[nH]c1C=NO

bond	radicals formed	bond dissociation enthalpy (kcal/mol)
N-O	CC(C)c1cc[nH]c1C=[N] + hydroxyl radical ([OH])	64.0
C-C	methyl radical ([CH3]) + C[CH]c1cc[nH]c1C=NO	75.6
O-H	CC(C)c1cc[nH]c1C=N[O] + hydrogen atom ([H])	84.4
C-H	C[C](C)c1cc[nH]c1C=NO + hydrogen atom ([H])	87.1
N-H	CC(C)C1=C(C=NO)[N]C=C1 + hydrogen atom ([H])	91.7
C-H	[CH2]C(C)c1cc[nH]c1C=NO + hydrogen atom ([H])	101.9
C-H	CC(C)c1cc[nH]c1[C]=NO + hydrogen atom ([H])	105.3
C-C	isopropyl radical (C[CH]C) + ON=Cc1[c]cc[nH]1	107.2
C-H	CC(C)c1[c]c[nH]c1C=NO + hydrogen atom ([H])	119.2
C-H	CC(C)c1c[c][nH]c1C=NO + hydrogen atom ([H])	119.3
C-C	CC(C)c1[c][nH]cc1 + [CH]=NO	123.8

CC(C)c1ccc(CO)c2nsnc12

bond	radicals formed	bond dissociation enthalpy (kcal/mol)
C-C	methyl radical ([CH3]) + C[CH]c1ccc(CO)c2nsnc12	73.8
C-H	CC(C)c1ccc([CH]O)c2nsnc12 + hydrogen atom ([H])	74.8
C-O	[CH2]c1ccc(C(C)C)c2nsnc12 + hydroxyl radical ([OH])	79.2
C-H	C[C](C)c1ccc(CO)c2nsnc12 + hydrogen atom ([H])	84.2
C-H	[CH2]C(C)c1ccc(CO)c2nsnc12 + hydrogen atom ([H])	102.2
C-C	CC(C)c1cc[c]c2nsnc12 + [CH2]O	103.5
C-C	isopropyl radical (C[CH]C) + OCc1cc[c]c2nsnc12	104.3
O-H	CC(C)c1ccc(C[O])c2nsnc12 + hydrogen atom ([H])	105.9
C-H	CC(C)c1[c]cc(CO)c2nsnc12 + hydrogen atom ([H])	112.0
C-H	CC(C)c1c[c]c(CO)c2nsnc12 + hydrogen atom ([H])	112.9

CC(C)c1ccc(N)cc1[Si](C)(C)C

bond	radicals formed	bond dissociation enthalpy (kcal/mol)
C-C	methyl radical ([CH3]) + C[CH]c1ccc(N)cc1[Si](C)(C)C	75.6
N-H	CC(C)c1ccc([NH])cc1[Si](C)(C)C + hydrogen atom ([H])	89.8
C-Si	CC(C)c1ccc(N)cc1[Si](C)C + methyl radical ([CH3])	90.9
C-H	C[C](C)c1ccc(N)cc1[Si](C)(C)C + hydrogen atom ([H])	92.5
C-C	isopropyl radical (C[CH]C) + C[Si](C)(C)c1[c]ccc(N)c1	98.1
C-H	[CH2][Si](C)(C)c1cc(N)ccc1C(C)C + hydrogen atom ([H])	100.7
C-Si	CC(C)c1[c]cc(N)cc1 + C[Si](C)C	101.0
C-H	[CH2]C(C)c1ccc(N)cc1[Si](C)(C)C + hydrogen atom ([H])	101.3
C-N	CC(C)c1cc[c]cc1[Si](C)(C)C + amino radical ([NH2])	103.5
C-H	CC(C)c1ccc(N)[c]c1[Si](C)(C)C + hydrogen atom ([H])	110.5
C-H	CC(C)c1[c]cc(N)cc1[Si](C)(C)C + hydrogen atom ([H])	110.9
C-H	CC(C)c1c[c]c(N)cc1[Si](C)(C)C + hydrogen atom ([H])	112.7

CC(C)c1ccc(S(=O)(=O)NC2CCCN2)cc1

bond	radicals formed	bond dissociation enthalpy (kcal/mol)
N-S	CC(C)c1ccc([S](=O)=O)cc1 + [NH]C1CCCN1	74.9
C-C	methyl radical ([CH3]) + C[CH]c1ccc(S(=O)(=O)NC2CCCN2)cc1	76.2
C-S	CC(C)c1cc[c]cc1 + O=[S](=O)NC1CCCN1	86.0
C-H	C[C](C)c1ccc(S(=O)(=O)NC2CCCN2)cc1 + hydrogen atom ([H])	86.2
C-N	CC(C)c1ccc(S([NH])(=O)=O)cc1 + [CH]1CCCN1	86.3
C-H	CC(C)c1ccc(S(=O)(=O)N[C]2CCCN2)cc1 + hydrogen atom ([H])	90.5
C-H	CC(C)c1ccc(S(=O)(=O)NC2CC[CH]N2)cc1 + hydrogen atom ([H])	92.5
N-H	CC(C)c1ccc(S(=O)(=O)NC2CCC[N]2)cc1 + hydrogen atom ([H])	95.2
C-H	CC(C)c1ccc(S(=O)(=O)NC2C[CH]CN2)cc1 + hydrogen atom ([H])	97.5
C-H	CC(C)c1ccc(S(=O)(=O)NC2[CH]CCN2)cc1 + hydrogen atom ([H])	98.0
N-H	CC(C)c1ccc(S(=O)(=O)[N]C2CCCN2)cc1 + hydrogen atom ([H])	100.6
C-H	[CH2]C(C)c1ccc(S(=O)(=O)NC2CCCN2)cc1 + hydrogen atom ([H])	101.6
C-C	isopropyl radical (C[CH]C) + O=S(=O)(NC1CCCN1)c1cc[c]cc1	101.7
C-H	CC(C)c1[c]cc(S(=O)(=O)NC2CCCN2)cc1 + hydrogen atom ([H])	112.5
C-H	CC(C)c1c[c]c(S(=O)(=O)NC2CCCN2)cc1 + hydrogen atom ([H])	114.0

CC(C)c1ccc2c(c1)CCCC2

bond	radicals formed	bond dissociation enthalpy (kcal/mol)
C-C	methyl radical ([CH3]) + C[CH]c1ccc2c(c1)CCCC2	76.4
C-H	CC(C)c1ccc2c(c1)CCC[CH]2 + hydrogen atom ([H])	85.7
C-H	CC(C)c1ccc2c(c1)[CH]CCC2 + hydrogen atom ([H])	85.7
C-H	CC(C)c1ccc2c(c1)C[CH]CC2 + hydrogen atom ([H])	98.4
C-H	CC(C)c1ccc2c(c1)CC[CH]C2 + hydrogen atom ([H])	98.4
C-C	isopropyl radical (C[CH]C) + [c]1ccc2c(c1)CCCC2	100.7
C-H	[CH2]C(C)c1ccc2c(c1)CCCC2 + hydrogen atom ([H])	101.5
C-H	CC(C)c1[c]c2c(cc1)CCCC2 + hydrogen atom ([H])	111.6
C-H	CC(C)c1[c]cc2c(c1)CCCC2 + hydrogen atom ([H])	112.0
C-H	CC(C)c1c[c]c2c(c1)CCCC2 + hydrogen atom ([H])	112.0

CC(C)c1ccc2c(ccc3ncccc32)c1

bond	radicals formed	bond dissociation enthalpy (kcal/mol)
C-C	methyl radical ([CH3]) + C[CH]c1ccc2c(ccc3ncccc32)c1	76.5
C-C	isopropyl radical (C[CH]C) + [c]1ccc2c(c1)ccc1ncccc12	101.6
C-H	[CH2]C(C)c1ccc2c(ccc3ncccc32)c1 + hydrogen atom ([H])	101.6
C-H	CC(C)c1ccc2c(ccc3n[c]ccc32)c1 + hydrogen atom ([H])	106.6
C-H	CC(C)c1ccc2c(ccc3ncc[c]c32)c1 + hydrogen atom ([H])	111.0
C-H	CC(C)c1c[c]c2c(ccc3ncccc32)c1 + hydrogen atom ([H])	111.4
C-H	CC(C)c1[c]cc2c(ccc3ncccc32)c1 + hydrogen atom ([H])	112.1
C-H	CC(C)c1[c]c2ccc3ncccc3c2cc1 + hydrogen atom ([H])	112.9
C-H	CC(C)c1ccc2c([c]cc3ncccc32)c1 + hydrogen atom ([H])	112.9
C-H	CC(C)c1ccc2c(ccc3nc[c]cc32)c1 + hydrogen atom ([H])	113.2
C-H	CC(C)c1ccc2c(c[c]c3ncccc32)c1 + hydrogen atom ([H])	114.9

CC(C)c1ccc2noc(NC(=O)c3ncccn3)c2c1

bond	radicals formed	bond dissociation enthalpy (kcal/mol)
C-N	CC(C)c1ccc2noc([NH])c2c1 + O=[C]c1ncccn1	71.5
C-C	methyl radical ([CH3]) + C[CH]c1ccc2noc(NC(=O)c3ncccn3)c2c1	73.5
C-H	C[C](C)c1ccc2noc(NC(=O)c3ncccn3)c2c1 + hydrogen atom ([H])	84.5
N-H	CC(C)c1ccc2noc([N]C(=O)c3ncccn3)c2c1 + hydrogen atom ([H])	87.3
C-C	CC(C)c1ccc2noc(N[C]=O)c2c1 + [c]1ncccn1	99.4
C-H	[CH2]C(C)c1ccc2noc(NC(=O)c3ncccn3)c2c1 + hydrogen atom ([H])	101.6
C-C	isopropyl radical (C[CH]C) + O=C(Nc1onc2cc[c]cc12)c1ncccn1	101.7
C-H	CC(C)c1ccc2noc(NC(=O)c3n[c]ccn3)c2c1 + hydrogen atom ([H])	107.0
C-H	CC(C)c1[c]cc2noc(NC(=O)c3ncccn3)c2c1 + hydrogen atom ([H])	111.6
C-H	CC(C)c1[c]c2c(NC(=O)c3ncccn3)onc2cc1 + hydrogen atom ([H])	113.7
C-H	CC(C)c1c[c]c2noc(NC(=O)c3ncccn3)c2c1 + hydrogen atom ([H])	114.6
C-H	CC(C)c1ccc2noc(NC(=O)c3nc[c]cn3)c2c1 + hydrogen atom ([H])	115.1
C-N	CC(C)c1ccc2no[c]c2c1 + [NH]C(=O)c1ncccn1	121.8